Bond lengths and angles (calculated, isolated molecules, atoms numbered as in the SMILES, hydrogens last)

ON[C@]12CCCN[C@@H]1CCC2

bond: length (Å)
O1-N2: 1.441
N2-C3: 1.470
C3-C4: 1.524
C4-C5: 1.532
C5-C6: 1.526
C6-N7: 1.466
N7-C8: 1.452
C8-C9: 1.522
C9-C10: 1.551
C10-C11: 1.549
C8-C3: 1.530
C11-C3: 1.522

angle: value (degrees)
O1-N2-C3: 108.4
N2-C3-C4: 113.3
N2-C3-C8: 106.1
N2-C3-C11: 107.9
C4-C3-C8: 109.1
C4-C3-C11: 118.0
C8-C3-C11: 101.2
C3-C4-C5: 109.9
C4-C5-C6: 112.0
C5-C6-N7: 110.2
C6-N7-C8: 109.1
N7-C8-C9: 117.7
N7-C8-C3: 109.7
C9-C8-C3: 104.1

ON[C@]12CCNC[C@]13CCO[C@H]3CC[C@H]2[C@@H](O)c1nnon1

bond: length (Å)
O1-N2: 1.434
N2-C3: 1.482
C3-C4: 1.541
C4-C5: 1.519
C5-N6: 1.461
N6-C7: 1.462
C7-C8: 1.542
C8-C9: 1.538
C9-C10: 1.550
C10-O11: 1.430
O11-C12: 1.415
C12-C13: 1.512
C13-C14: 1.544
C14-C15: 1.534
C15-C16: 1.536
C16-O17: 1.414
C16-C18: 1.493
C18:N19: 1.384
N19:N20: 1.253
N20:O21: 1.394
O21:N22: 1.357
C8-C3: 1.563
N22:C18: 1.296
C15-C3: 1.555
C12-C8: 1.528

angle: value (degrees)
O1-N2-C3: 110.9
N2-C3-C4: 104.0
N2-C3-C8: 115.0
N2-C3-C15: 106.4
C4-C3-C8: 109.4
C4-C3-C15: 112.1
C8-C3-C15: 109.9
C3-C4-C5: 111.5
C4-C5-N6: 108.9
C5-N6-C7: 113.5
N6-C7-C8: 113.8
C7-C8-C9: 107.7
C7-C8-C3: 109.1
C7-C8-C12: 110.3

ON[C@]12CCNC[C@]13CCO[C@H]3CC[C@@H]2[C@@H](O)c1nnon1

bond: length (Å)
O1-N2: 1.439
N2-C3: 1.481
C3-C4: 1.532
C4-C5: 1.520
C5-N6: 1.458
N6-C7: 1.457
C7-C8: 1.540
C8-C9: 1.535
C9-C10: 1.546
C10-O11: 1.438
O11-C12: 1.412
C12-C13: 1.504
C13-C14: 1.531
C14-C15: 1.543
C15-C16: 1.539
C16-O17: 1.413
C16-C18: 1.498
C18:N19: 1.381
N19:N20: 1.256
N20:O21: 1.383
O21:N22: 1.357
C8-C3: 1.557
N22:C18: 1.295
C15-C3: 1.567
C12-C8: 1.526

angle: value (degrees)
O1-N2-C3: 111.4
N2-C3-C4: 108.4
N2-C3-C8: 106.4
N2-C3-C15: 113.6
C4-C3-C8: 108.0
C4-C3-C15: 113.6
C8-C3-C15: 106.5
C3-C4-C5: 112.7
C4-C5-N6: 109.6
C5-N6-C7: 111.1
N6-C7-C8: 109.0
C7-C8-C9: 107.1
C7-C8-C3: 110.0
C7-C8-C12: 112.0

ON[C@]12CCSC[C@H]1CC2

bond: length (Å)
O1-N2: 1.438
N2-C3: 1.458
C3-C4: 1.530
C4-C5: 1.522
C5-S6: 1.805
S6-C7: 1.807
C7-C8: 1.515
C8-C9: 1.542
C9-C10: 1.547
C8-C3: 1.557
C10-C3: 1.539

angle: value (degrees)
O1-N2-C3: 109.7
N2-C3-C4: 106.4
N2-C3-C8: 119.8
N2-C3-C10: 116.5
C4-C3-C8: 114.1
C4-C3-C10: 111.6
C8-C3-C10: 87.6
C3-C4-C5: 114.3
C4-C5-S6: 111.3
C5-S6-C7: 96.4
S6-C7-C8: 114.2
C7-C8-C9: 122.1
C7-C8-C3: 121.1
C9-C8-C3: 87.6

ON[C@]12CNN[C@H]1C[C@@H](Br)N2C(F)F

bond: length (Å)
O1-N2: 1.431
N2-C3: 1.450
C3-C4: 1.543
C4-N5: 1.465
N5-N6: 1.432
N6-C7: 1.469
C7-C8: 1.522
C8-C9: 1.519
C9-Br10: 2.053
C9-N11: 1.394
N11-C12: 1.400
C12-F13: 1.351
C12-F14: 1.368
C7-C3: 1.553
N11-C3: 1.458

angle: value (degrees)
O1-N2-C3: 108.8
N2-C3-C4: 109.3
N2-C3-C7: 117.1
N2-C3-N11: 108.5
C4-C3-C7: 102.8
C4-C3-N11: 116.2
C7-C3-N11: 103.1
C3-C4-N5: 106.2
C4-N5-N6: 106.3
N5-N6-C7: 106.6
N6-C7-C8: 114.3
N6-C7-C3: 106.4
C8-C7-C3: 105.9
C7-C8-C9: 104.2

ON[C@]12CNN[C@@H]1C[C@H](Br)N2C(F)F

bond: length (Å)
O1-N2: 1.438
N2-C3: 1.462
C3-C4: 1.512
C4-N5: 1.510
N5-N6: 1.466
N6-C7: 1.446
C7-C8: 1.519
C8-C9: 1.554
C9-Br10: 2.033
C9-N11: 1.432
N11-C12: 1.422
C12-F13: 1.352
C12-F14: 1.347
C7-C3: 1.523
N11-C3: 1.455

angle: value (degrees)
O1-N2-C3: 107.3
N2-C3-C4: 108.4
N2-C3-C7: 110.1
N2-C3-N11: 115.0
C4-C3-C7: 98.7
C4-C3-N11: 123.8
C7-C3-N11: 98.2
C3-C4-N5: 101.9
C4-N5-N6: 109.9
N5-N6-C7: 101.5
N6-C7-C8: 128.4
N6-C7-C3: 104.5
C8-C7-C3: 103.0
C7-C8-C9: 100.5